Computed heats of reaction (isolated molecules, 298.15 K, ±0.03 eV)

{"reaction": "C#CCNC(=O)CNC(C)=O + C (methane) ⇌ C#CCNC(=O)CNC=O + CC (ethane)", "delta_h_ev": 0.411, "delta_g_ev": 0.398}
{"reaction": "C#CCNC(=O)CNC(C)=O + ClCl (chlorine) ⇌ C#CC(Cl)NC(=O)CNC(C)=O + Cl (hydrogen chloride)", "delta_h_ev": -1.199, "delta_g_ev": -1.171}
{"reaction": "C#CCNC(=O)CNC(C)=O + O (water) ⇌ C#CCN (aminomethylacetylene) + CC(=O)NCC(=O)O", "delta_h_ev": 0.275, "delta_g_ev": 0.180}
{"reaction": "C#CCNC(=O)CNC(C)=O + C (methane) ⇌ C#CCNC=O + CCNC(C)=O", "delta_h_ev": 0.441, "delta_g_ev": 0.290}
{"reaction": "C#CCNC(=O)COC(C)=O + O (water) ⇌ C#CCNC(=O)CO + CC(=O)O (acetic acid)", "delta_h_ev": 0.079, "delta_g_ev": 0.014}
{"reaction": "C#CCNC(=O)COC(C)=O + O (water) ⇌ C#CCN (aminomethylacetylene) + CC(=O)OCC(=O)O", "delta_h_ev": 0.258, "delta_g_ev": 0.221}
{"reaction": "C#CCNC(=O)COC(C)=O + ClCl (chlorine) ⇌ C#CCNC(=O)COC(=O)CCl + Cl (hydrogen chloride)", "delta_h_ev": -1.012, "delta_g_ev": -0.944}
{"reaction": "C#CCNC(=O)COC(C)=O + ClCl (chlorine) ⇌ C#CCNC(=O)C(Cl)OC(C)=O + Cl (hydrogen chloride)", "delta_h_ev": -1.156, "delta_g_ev": -1.088}
{"reaction": "C#CCNC(=O)CSC + OO (hydrogen peroxide) ⇌ C#CCNC(=O)CS(C)=O + O (water)", "delta_h_ev": -2.346, "delta_g_ev": -2.255}
{"reaction": "C#CCNC(=O)CSC + [H][H] (hydrogen) ⇌ C=CCNC(=O)CSC", "delta_h_ev": -1.824, "delta_g_ev": -1.432}
{"reaction": "C#CCNC(=O)CSC + O (water) ⇌ C#CCN (aminomethylacetylene) + CSCC(=O)O", "delta_h_ev": 0.320, "delta_g_ev": 0.250}
{"reaction": "C#CCNC(=O)CSC + C (methane) ⇌ C#CC (propyne) + CNC(=O)CSC", "delta_h_ev": 0.046, "delta_g_ev": -0.045}
{"reaction": "C#CCNC(=O)Cc1ccc(C#N)cc1 + O (water) ⇌ C#CCNC(=O)Cc1ccc(C(N)=O)cc1", "delta_h_ev": -0.777, "delta_g_ev": -0.278}
{"reaction": "C#CCNC(=O)Cc1ccc(C#N)cc1 + ClCl (chlorine) ⇌ C#CCNC(=O)Cc1ccc(C#N)c(Cl)c1 + Cl (hydrogen chloride)", "delta_h_ev": -1.164, "delta_g_ev": -1.129}
{"reaction": "C#CCNC(=O)Cc1ccc(C#N)cc1 + O[N+](=O)[O-] (nitric acid) ⇌ C#CCNC(=O)Cc1ccc(C#N)c([N+](=O)[O-])c1 + O (water)", "delta_h_ev": -1.011, "delta_g_ev": -0.931}
{"reaction": "C#CCNC(=O)Cc1ccc(C#N)cc1 + ClCl (chlorine) ⇌ C#CC(Cl)NC(=O)Cc1ccc(C#N)cc1 + Cl (hydrogen chloride)", "delta_h_ev": -1.177, "delta_g_ev": -1.128}
{"reaction": "C#CCNC(=O)Cc1ccccc1 + ClCl (chlorine) ⇌ C#CCNC(=O)Cc1cccc(Cl)c1 + Cl (hydrogen chloride)", "delta_h_ev": -1.259, "delta_g_ev": -1.221}
{"reaction": "C#CCNC(=O)Cc1ccccc1 + ClCl (chlorine) ⇌ C#CC(Cl)NC(=O)Cc1ccccc1 + Cl (hydrogen chloride)", "delta_h_ev": -1.209, "delta_g_ev": -1.165}
{"reaction": "C#CCNC(=O)Cc1ccccc1 + C (methane) ⇌ C#CC (propyne) + CNC(=O)Cc1ccccc1", "delta_h_ev": 0.045, "delta_g_ev": -0.035}
{"reaction": "C#CCNC(=O)Cc1ccccc1 + ClCl (chlorine) ⇌ C#CCNC(=O)Cc1ccc(Cl)cc1 + Cl (hydrogen chloride)", "delta_h_ev": -1.261, "delta_g_ev": -1.231}
{"reaction": "C=C(C)CC(=O)NCC1CC1 + [H][H] (hydrogen) ⇌ CC(C)CC(=O)NCC1CC1", "delta_h_ev": -1.217, "delta_g_ev": -0.834}
{"reaction": "C=C(C)CC(=O)NCC1CC1 + O (water) ⇌ C=C(C)CC(=O)O + NCC1CC1 (aminomethylcyclopropane)", "delta_h_ev": 0.349, "delta_g_ev": 0.274}
{"reaction": "C=C(C)CC(=O)NCC1CC1 + O (water) ⇌ CC(C)(O)CC(=O)NCC1CC1", "delta_h_ev": -0.662, "delta_g_ev": -0.130}
{"reaction": "C=C(C)CC(=O)NCC1CC1 + C=CC=C (1,3-butadiene) ⇌ CC1(CC(=O)NCC2CC2)CC=CCC1", "delta_h_ev": -1.624, "delta_g_ev": -0.936}
{"reaction": "C=C(C)CC(=O)NCCCl + ClCl (chlorine) ⇌ C=C(CCl)CC(=O)NCCCl + Cl (hydrogen chloride)", "delta_h_ev": -1.189, "delta_g_ev": -1.138}
{"reaction": "C=C(C)CC(=O)NCCCl + ClCl (chlorine) ⇌ C=C(C)C(Cl)C(=O)NCCCl + Cl (hydrogen chloride)", "delta_h_ev": -1.183, "delta_g_ev": -1.153}
{"reaction": "C=C(C)CC(=O)NCCCl + C (methane) ⇌ C=CCC(=O)NCCCl + CC (ethane)", "delta_h_ev": 0.350, "delta_g_ev": 0.295}
{"reaction": "C=C(C)CC(=O)NCCCl + C (methane) ⇌ C=C(C)CC(=O)NC + CCCl (chloroethane)", "delta_h_ev": 0.252, "delta_g_ev": 0.108}
{"reaction": "C=C(C)CC(=O)NCN + Br (hydrogen bromide) ⇌ CC(CBr)CC(=O)NCN", "delta_h_ev": -0.633, "delta_g_ev": -0.156}
{"reaction": "C=C(C)CC(=O)NCN + O (water) ⇌ CC(C)(O)CC(=O)NCN", "delta_h_ev": -0.593, "delta_g_ev": -0.079}
{"reaction": "C=C(C)CC(=O)NCN + O (water) ⇌ C=C(C)CC(=O)O + NCN", "delta_h_ev": 0.335, "delta_g_ev": 0.293}
{"reaction": "C=C(C)CC(=O)NCN + Cl (hydrogen chloride) ⇌ CC(CCl)CC(=O)NCN", "delta_h_ev": -0.595, "delta_g_ev": -0.113}
{"reaction": "C=C(C)CNC(C)=O + ClCl (chlorine) ⇌ C=C(C)C(Cl)NC(C)=O + Cl (hydrogen chloride)", "delta_h_ev": -1.297, "delta_g_ev": -1.263}
{"reaction": "C=C(C)CNC(C)=O + O (water) ⇌ C=C(C)CN + CC(=O)O (acetic acid)", "delta_h_ev": 0.248, "delta_g_ev": 0.212}
{"reaction": "C=C(C)CNC(C)=O + ClCl (chlorine) ⇌ C=C(C)CNC(=O)CCl + Cl (hydrogen chloride)", "delta_h_ev": -1.177, "delta_g_ev": -1.126}
{"reaction": "C=C(C)CNC(C)=O + O (water) ⇌ CC(=O)NCC(C)(C)O", "delta_h_ev": -0.671, "delta_g_ev": -0.131}
{"reaction": "C=CCC(=O)NCC + O (water) ⇌ C=CCC(=O)O + CCN (ethylamine)", "delta_h_ev": 0.279, "delta_g_ev": 0.226}
{"reaction": "C=CCC(=O)NCC + Br (hydrogen bromide) ⇌ CCNC(=O)CCCBr", "delta_h_ev": -0.846, "delta_g_ev": -0.344}
{"reaction": "C=CCC(=O)NCC + Cl (hydrogen chloride) ⇌ CCNC(=O)CC(C)Cl", "delta_h_ev": -0.802, "delta_g_ev": -0.324}
{"reaction": "C=CCC(=O)NCC + C (methane) ⇌ C=CC (propene) + CCNC(C)=O", "delta_h_ev": 0.073, "delta_g_ev": -0.038}
{"reaction": "C=CCC(=O)NCC(=O)O + O (water) ⇌ CC(O)CC(=O)NCC(=O)O", "delta_h_ev": -0.664, "delta_g_ev": -0.185}
{"reaction": "C=CCC(=O)NCC(=O)O + C (methane) ⇌ C=CCC(=O)NCC + O=CO (formic acid)", "delta_h_ev": 0.391, "delta_g_ev": 0.255}
{"reaction": "C=CCC(=O)NCC(=O)O + [H][H] (hydrogen) ⇌ CCCC(=O)NCC(=O)O", "delta_h_ev": -1.350, "delta_g_ev": -1.015}
{"reaction": "C=CCC(=O)NCC(=O)O + CN (methylamine) ⇌ C=CCC(=O)NCC(=O)NC + O (water)", "delta_h_ev": -0.396, "delta_g_ev": -0.383}
{"reaction": "C=CCC(=O)NCC(=O)OC + Br (hydrogen bromide) ⇌ COC(=O)CNC(=O)CCCBr", "delta_h_ev": -0.761, "delta_g_ev": -0.280}
{"reaction": "C=CCC(=O)NCC(=O)OC + O (water) ⇌ C=CCC(=O)O + COC(=O)CN", "delta_h_ev": 0.260, "delta_g_ev": 0.171}
{"reaction": "C=CCC(=O)NCC(=O)OC + ClCl (chlorine) ⇌ C=CC(Cl)C(=O)NCC(=O)OC + Cl (hydrogen chloride)", "delta_h_ev": -1.204, "delta_g_ev": -1.174}
{"reaction": "C=CCC(=O)NCC(=O)OC + Br (hydrogen bromide) ⇌ COC(=O)CNC(=O)CC(C)Br", "delta_h_ev": -0.886, "delta_g_ev": -0.393}